Distorted molecules: computed positions (bohr) and forces (hartree/bohr, ±0.00018); atoms in the order of the SMILES, hydrogens last

C/C(C=O)=C/B(O)O:

Energy above the relaxed shape: 0.1091 hartree

Positions:
C1 -3.128 2.015 -2.029
C2 -1.295 0.240 -0.807
C3 -2.345 -2.079 -1.269
O4 -3.857 -3.184 -2.077
C5 0.806 1.022 0.406
B6 2.913 -0.529 1.787
O7 4.862 0.689 2.968
O8 2.922 -3.099 1.878
H9 -5.007 1.770 -1.226
H10 -3.299 1.593 -4.036
H11 -2.529 3.965 -1.790
H12 -0.639 -3.834 -0.153
H13 1.066 3.063 0.433
H14 4.775 2.492 2.857
H15 4.358 -3.714 2.800

Forces:
C1 0.0025 0.0314 -0.0008
C2 -0.0197 0.0960 -0.0178
C3 0.2885 -0.0560 0.1728
O4 -0.2427 -0.0966 -0.1354
C5 -0.0041 -0.0146 -0.0013
B6 0.0020 -0.0124 0.0018
O7 -0.0002 0.0035 -0.0002
O8 0.0028 0.0057 0.0013
H9 -0.0003 0.0007 0.0007
H10 0.0004 0.0006 -0.0008
H11 -0.0035 0.0028 -0.0023
H12 -0.0247 0.0396 -0.0172
H13 -0.0029 -0.0011 -0.0019
H14 0.0006 -0.0001 0.0004
H15 0.0013 0.0003 0.0008

CC(=O)N[C@@H]1C(=O)NC(=O)[C@H]1CN:

Energy above the relaxed shape: 0.0588 hartree

Positions:
C1 3.472 -2.840 5.076
C2 1.604 -2.188 3.266
O3 -0.664 -2.920 3.405
N4 2.567 -0.876 1.488
C5 0.877 -0.235 -0.810
C6 2.483 1.189 -2.770
O7 4.747 0.801 -3.287
N8 1.099 3.019 -3.711
C9 -1.246 3.410 -2.607
O10 -2.661 4.967 -3.124
C11 -1.337 1.565 -0.336
C12 -3.949 0.275 -0.419
N13 -4.290 -0.813 -2.865
H14 5.290 -2.033 4.827
H15 3.749 -4.864 5.356
H16 2.872 -2.509 7.100
H17 4.385 -0.614 1.106
H18 0.172 -1.840 -1.586
H19 1.756 4.287 -5.330
H20 -1.142 2.716 1.344
H21 -3.776 -1.230 0.884
H22 -5.424 1.560 0.161
H23 -5.423 -2.316 -2.720
H24 -5.046 0.429 -4.130

Forces:
C1 0.0188 -0.0360 0.0939
C2 -0.0714 -0.0503 0.0328
O3 0.0384 0.0201 -0.0075
N4 -0.0373 0.0609 -0.1177
C5 0.0425 0.0519 0.0487
C6 0.0675 -0.0383 0.0154
O7 -0.0416 0.0012 0.0118
N8 0.0014 0.0785 -0.0896
C9 0.0704 -0.0689 0.0531
O10 -0.0694 0.0690 -0.0312
C11 -0.0186 0.0038 -0.0163
C12 0.0221 0.0103 0.0061
N13 -0.0021 0.0022 -0.0222
H14 0.0142 0.0102 -0.0042
H15 -0.0019 -0.0047 -0.0167
H16 0.0010 0.0115 -0.0230
H17 0.0141 -0.0016 0.0059
H18 -0.0180 -0.0531 -0.0235
H19 -0.0201 -0.0469 0.0581
H20 0.0038 0.0001 0.0054
H21 -0.0049 -0.0145 0.0176
H22 -0.0035 0.0067 0.0027
H23 -0.0061 -0.0061 -0.0053
H24 0.0007 -0.0061 0.0059

CC(=O)OCC(=O)OCc1ccc(N)cc1:

Energy above the relaxed shape: 0.0733 hartree

Positions:
C1 3.506 -5.847 -7.748
C2 4.285 -4.269 -5.535
O3 5.706 -2.499 -5.585
O4 3.155 -5.084 -3.388
C5 3.844 -3.226 -1.754
C6 2.256 -1.023 -1.509
O7 0.691 -0.549 -3.084
O8 3.031 0.539 0.317
C9 1.804 2.993 0.381
C10 -0.571 2.935 1.909
C11 -0.494 3.344 4.510
C12 -2.679 3.278 5.959
C13 -5.012 2.800 4.824
N14 -7.202 2.627 6.281
C15 -5.099 2.382 2.220
C16 -2.907 2.452 0.785
H17 3.605 -7.843 -7.277
H18 4.709 -5.414 -9.347
H19 1.551 -5.398 -8.209
H20 5.629 -3.181 -1.009
H21 2.877 -4.534 0.365
H22 3.207 4.222 1.235
H23 1.445 3.581 -1.553
H24 1.298 3.726 5.417
H25 -2.583 3.601 7.976
H26 -7.140 3.607 7.909
H27 -8.809 2.967 5.326
H28 -6.896 1.998 1.321
H29 -2.993 2.111 -1.228

Forces:
C1 0.0022 0.0022 -0.0019
C2 -0.0041 -0.0217 -0.0393
O3 -0.0019 -0.0008 -0.0012
O4 0.0169 0.0168 -0.0404
C5 -0.0744 -0.0723 0.1525
C6 0.0111 0.0320 -0.0308
O7 -0.0195 0.0041 0.0009
O8 -0.0011 -0.0038 0.0038
C9 -0.0018 -0.0030 0.0001
C10 -0.0011 0.0007 0.0001
C11 -0.0010 0.0000 0.0002
C12 0.0008 0.0001 -0.0006
C13 0.0001 -0.0003 -0.0002
N14 0.0003 0.0003 0.0009
C15 0.0000 0.0000 -0.0006
C16 0.0004 0.0003 0.0006
H17 0.0000 -0.0004 0.0003
H18 -0.0003 -0.0007 -0.0009
H19 0.0002 0.0001 0.0003
H20 0.0495 0.0074 -0.0001
H21 0.0234 0.0397 -0.0438
H22 0.0006 -0.0002 0.0005
H23 -0.0002 -0.0001 -0.0003
H24 0.0002 0.0001 0.0001
H25 0.0000 -0.0001 0.0002
H26 -0.0001 -0.0003 -0.0002
H27 -0.0004 0.0001 -0.0003
H28 0.0003 0.0001 0.0002
H29 0.0000 -0.0001 0.0000

C[S@@](=O)c1cc(N)n[nH]1:

Energy above the relaxed shape: 0.0731 hartree

Positions:
C1 -0.202 0.466 5.091
S2 1.841 2.007 3.042
O3 4.350 0.852 3.524
C4 0.921 0.860 -0.001
C5 -1.416 0.817 -1.176
C6 -1.100 -0.714 -3.552
N7 -2.578 -1.162 -5.261
N8 1.376 -1.738 -3.400
N9 2.432 -0.808 -1.219
H10 -2.267 0.510 4.541
H11 0.218 0.958 7.067
H12 0.260 -1.681 4.813
H13 -3.176 2.178 -0.684
H14 -1.724 -1.868 -6.822
H15 -3.407 0.458 -6.017
H16 3.999 -1.344 -0.417

Forces:
C1 -0.0309 -0.0741 -0.0040
S2 0.0188 0.0285 -0.0157
O3 0.0028 -0.0029 -0.0028
C4 -0.0227 -0.0304 0.0048
C5 -0.0441 0.0318 -0.0324
C6 0.1919 0.0451 0.2250
N7 -0.1278 -0.0048 -0.1775
N8 -0.0352 0.0145 0.0008
N9 -0.0478 0.0272 -0.0158
H10 0.0236 0.0127 0.0087
H11 -0.0036 0.0041 -0.0112
H12 -0.0039 0.0364 0.0090
H13 0.0469 -0.0383 -0.0129
H14 0.0011 -0.0141 0.0042
H15 -0.0019 -0.0183 0.0170
H16 0.0329 -0.0173 0.0028

COC(=O)[C@@H](NOc1ccccc1)C(=O)O:

Energy above the relaxed shape: 0.0128 hartree

Positions:
C1 -2.149 -4.741 0.075
O2 -1.287 -2.641 1.585
C3 -3.120 -1.080 2.283
O4 -5.352 -1.349 1.767
C5 -2.138 1.173 3.778
N6 0.467 1.753 3.009
O7 0.224 2.560 0.438
C8 1.846 1.424 -1.213
C9 1.469 1.939 -3.705
C10 3.152 0.882 -5.515
C11 5.077 -0.663 -4.794
C12 5.456 -1.133 -2.198
C13 3.812 -0.213 -0.444
C14 -3.791 3.478 3.849
O15 -2.904 5.482 4.501
O16 -6.301 3.229 3.328
H17 -3.573 -5.810 0.980
H18 -0.490 -5.801 -0.417
H19 -3.032 -4.009 -1.762
H20 -1.943 0.500 5.767
H21 0.775 3.512 3.825
H22 -0.001 3.192 -4.310
H23 2.860 1.319 -7.557
H24 6.408 -1.487 -6.152
H25 6.956 -2.416 -1.650
H26 4.079 -0.552 1.574
H27 -6.598 1.508 2.811

Forces:
C1 -0.0047 0.0277 -0.0449
O2 -0.0146 -0.0025 0.0024
C3 -0.0059 0.0054 -0.0079
O4 0.0134 -0.0058 0.0034
C5 0.0217 -0.0271 0.0086
N6 -0.0053 0.0227 0.0099
O7 -0.0096 0.0027 -0.0068
C8 0.0135 -0.0181 0.0166
C9 0.0160 -0.0041 -0.0290
C10 -0.0261 0.0184 -0.0180
C11 0.0245 -0.0116 0.0083
C12 0.0032 -0.0159 -0.0211
C13 -0.0096 0.0182 0.0226
C14 -0.0307 0.0280 0.0021
O15 -0.0049 -0.0152 -0.0065
O16 0.0288 0.0132 0.0107
H17 -0.0101 -0.0112 0.0152
H18 0.0052 -0.0045 0.0034
H19 0.0139 -0.0071 0.0269
H20 -0.0040 0.0048 -0.0098
H21 0.0018 -0.0152 0.0011
H22 -0.0057 0.0033 0.0000
H23 0.0017 -0.0038 0.0211
H24 -0.0087 0.0052 0.0046
H25 -0.0001 0.0037 0.0021
H26 -0.0024 -0.0005 -0.0095
H27 -0.0013 -0.0105 -0.0055

CCCC(=N)CCl:

Energy above the relaxed shape: 0.0197 hartree

Positions:
C1 -3.120 1.395 3.365
C2 -0.641 0.644 2.119
C3 -0.753 0.899 -0.758
C4 1.694 0.082 -1.958
N5 3.632 1.572 -2.410
C6 1.797 -2.711 -2.558
Cl7 4.788 -3.754 -3.649
H8 -3.604 3.346 2.916
H9 -3.004 1.224 5.412
H10 -4.665 0.197 2.716
H11 -0.171 -1.302 2.631
H12 0.897 1.828 2.812
H13 -2.320 -0.232 -1.488
H14 -1.091 2.864 -1.266
H15 4.998 0.806 -3.065
H16 1.332 -3.809 -0.884
H17 0.422 -3.150 -4.022

Forces:
C1 -0.0001 0.0004 -0.0006
C2 0.0007 0.0000 0.0011
C3 0.0075 0.0063 -0.0018
C4 0.0545 0.0155 -0.0177
N5 -0.1700 0.0543 0.0742
C6 -0.0031 -0.0009 0.0014
Cl7 -0.0007 -0.0013 0.0000
H8 0.0001 -0.0004 0.0001
H9 0.0000 0.0001 0.0000
H10 -0.0001 0.0000 -0.0001
H11 0.0000 0.0004 -0.0002
H12 -0.0002 -0.0003 0.0000
H13 0.0016 -0.0002 -0.0009
H14 -0.0007 0.0008 0.0003
H15 0.1108 -0.0731 -0.0554
H16 -0.0001 -0.0009 -0.0002
H17 -0.0003 -0.0007 -0.0003

CN(C)/C=C/C(=O)OCCCO:

Energy above the relaxed shape: 0.1798 hartree

Positions:
C1 5.339 -3.378 3.204
N2 5.318 -2.284 0.985
C3 7.504 -2.393 -0.620
C4 3.519 -0.938 -0.054
C5 1.067 -0.358 1.343
C6 -0.823 1.255 0.076
O7 -0.470 2.411 -2.189
O8 -2.611 1.945 1.546
C9 -4.710 3.316 0.626
C10 -6.731 1.887 -0.364
C11 -5.899 0.452 -2.719
O12 -5.079 2.039 -4.834
H13 6.475 -4.733 3.594
H14 3.390 -4.295 3.896
H15 5.774 -1.845 4.860
H16 8.966 -1.198 0.356
H17 8.145 -4.226 -0.377
H18 7.552 -1.787 -2.546
H19 3.458 0.030 -1.929
H20 0.827 -0.805 3.247
H21 -5.046 4.662 2.263
H22 -3.638 4.377 -0.841
H23 -7.629 0.794 1.022
H24 -8.258 3.277 -1.053
H25 -4.734 -1.083 -2.292
H26 -7.568 -0.647 -3.398
H27 -3.629 2.378 -4.553

Forces:
C1 -0.1163 0.0667 0.1434
N2 0.0044 0.0390 -0.1404
C3 0.0514 0.0229 0.0492
C4 -0.1453 0.0497 0.0536
C5 0.0661 -0.0001 -0.0848
C6 0.0796 0.0481 -0.0957
O7 -0.0160 -0.0625 0.0885
O8 -0.0274 -0.0385 0.0480
C9 0.0724 0.0923 0.0210
C10 -0.0471 0.0161 -0.0568
C11 -0.0518 0.0044 -0.0341
O12 -0.2836 -0.0876 -0.0173
H13 0.0890 -0.0884 0.0047
H14 0.0329 0.0261 -0.0232
H15 -0.0111 -0.0305 -0.0312
H16 -0.0055 -0.0078 -0.0109
H17 0.0210 -0.0391 -0.0097
H18 -0.0226 0.0014 -0.0084
H19 0.0167 -0.0178 0.0154
H20 -0.0060 -0.0091 0.0248
H21 -0.0087 -0.0177 -0.0224
H22 -0.0271 0.0076 0.0008
H23 -0.0111 -0.0259 0.0167
H24 0.0228 -0.0166 0.0116
H25 0.0384 -0.0149 0.0061
H26 0.0062 0.0161 -0.0012
H27 0.2784 0.0661 0.0523

FC(F)(F)[C@@H]1O[C@@H]1c1ccco1:

Energy above the relaxed shape: 0.0771 hartree

Positions:
F1 -0.030 -6.705 0.195
C2 -0.491 -4.472 -0.153
F3 -1.550 -3.351 1.853
F4 -2.123 -4.308 -2.162
C5 1.918 -3.161 -1.077
O6 3.472 -2.075 0.689
C7 2.438 -0.420 -1.018
C8 0.458 1.544 0.016
C9 -0.492 2.069 2.050
C10 -2.065 4.254 1.985
C11 -1.898 4.837 -0.725
O12 -0.409 3.092 -1.946
H13 2.952 -4.189 -2.460
H14 3.691 0.380 -2.355
H15 -0.038 1.112 3.933
H16 -2.971 5.244 3.192
H17 -2.778 6.231 -1.806

Forces:
F1 0.0116 -0.1121 0.0332
C2 -0.0038 0.1201 -0.0528
F3 0.0023 -0.0122 -0.0067
F4 -0.0049 -0.0001 0.0134
C5 -0.0152 0.0105 -0.0059
O6 0.0306 -0.0020 0.0459
C7 -0.0627 0.0301 0.0187
C8 0.0943 -0.0667 -0.1982
C9 -0.0536 0.0200 0.2278
C10 0.0683 -0.0457 -0.1904
C11 0.0016 -0.0347 0.0789
O12 -0.0046 0.0145 0.0281
H13 -0.0007 -0.0145 -0.0120
H14 0.0102 0.0054 -0.0138
H15 -0.0056 0.0112 -0.0351
H16 -0.0592 0.0600 0.0859
H17 -0.0086 0.0160 -0.0169